# Computed geometry and vibrations (isolated molecules, Å, at the energy minimum)

## C=C[C@H](C)CCC(C)(C)C, C10H20

30
C=C[C@H](C)CCC(C)(C)C
C 0.7068 -2.4855 -2.4509
C 0.3575 -2.4169 -1.1673
C 1.1556 -1.7455 -0.0913
C 1.5998 -2.7720 0.9496
C 0.3546 -0.6250 0.5803
C 0.0008 0.5104 -0.3708
C -0.7383 1.7072 0.2452
C -2.0708 1.2698 0.8505
C 0.1140 2.3806 1.3197
C -1.0097 2.7155 -0.8699
H 1.6224 -2.0293 -2.8051
H 0.0932 -2.9979 -3.1778
H -0.5690 -2.8855 -0.8438
H 2.0445 -1.3041 -0.5531
H 2.1870 -2.2962 1.7352
H 0.7315 -3.2398 1.4170
H 2.2013 -3.5584 0.4957
H 0.9435 -0.2440 1.4180
H -0.5534 -1.0597 1.0085
H 0.9239 0.8804 -0.8310
H -0.6072 0.1135 -1.1885
H -2.6809 0.7480 0.1111
H -2.6325 2.1384 1.1979
H -1.9273 0.6057 1.7028
H 0.2825 1.7229 2.1719
H 1.0857 2.6722 0.9172
H -0.3810 3.2800 1.6891
H -1.6283 2.2729 -1.6522
H -0.0766 3.0498 -1.3261
H -1.5298 3.5924 -0.4819

Harmonic vibrations (cm^-1): 20, 70, 77, 122, 139, 229, 233, 237, 270, 277, 284, 317, 337, 349, 360, 410, 444, 476, 535, 692, 756, 775, 839, 932, 934, 941, 949, 953, 958, 965, 996, 1022, 1041, 1051, 1070, 1112, 1129, 1172, 1232, 1240, 1284, 1290, 1304, 1317, 1339, 1353, 1361, 1399, 1401, 1401, 1411, 1429, 1463, 1481, 1487, 1492, 1493, 1497, 1504, 1508, 1514, 1514, 1525, 1692, 3004, 3017, 3021, 3023, 3025, 3028, 3030, 3049, 3073, 3096, 3096, 3100, 3102, 3102, 3106, 3110, 3116, 3121, 3142, 3232
Zero-point energy: 7.563 eV
Entropy at 298.15 K (vibrations below 60 cm^-1 counted as 60): 462.6 J/(mol K)
Rotational constants (GHz): 2.066, 0.645, 0.568

## C=C[C@H](C)CCC(C)=O, C8H14O

23
C=C[C@H](C)CCC(C)=O
C 1.9277 -1.5465 -0.0841
C 1.7451 -0.3340 0.4382
C 0.9934 0.7794 -0.2256
C 1.8935 1.9999 -0.4018
C -0.2514 1.1641 0.5827
C -1.2361 0.0232 0.7755
C -1.8992 -0.4398 -0.5048
C -2.6302 -1.7560 -0.4333
O -1.8552 0.2111 -1.5262
H 2.4838 -2.3112 0.4390
H 1.5295 -1.7978 -1.0594
H 2.1616 -0.1111 1.4179
H 0.6673 0.4375 -1.2098
H 1.3448 2.8164 -0.8711
H 2.7571 1.7648 -1.0216
H 2.2573 2.3509 0.5659
H -0.7530 1.9877 0.0728
H 0.0633 1.5328 1.5631
H -0.7589 -0.8384 1.2482
H -2.0455 0.3232 1.4485
H -1.9063 -2.5580 -0.2816
H -3.1804 -1.9283 -1.3527
H -3.3080 -1.7699 0.4202

Harmonic vibrations (cm^-1): 28, 45, 84, 113, 124, 220, 232, 264, 298, 323, 348, 451, 468, 502, 608, 696, 756, 784, 856, 917, 936, 940, 977, 997, 1024, 1034, 1055, 1116, 1146, 1179, 1206, 1244, 1266, 1318, 1337, 1351, 1385, 1390, 1410, 1411, 1455, 1463, 1474, 1480, 1486, 1504, 1507, 1690, 1773, 3023, 3029, 3033, 3042, 3060, 3071, 3089, 3104, 3112, 3119, 3120, 3138, 3163, 3230
Zero-point energy: 5.518 eV
Entropy at 298.15 K (vibrations below 60 cm^-1 counted as 60): 431.3 J/(mol K)
Rotational constants (GHz): 2.308, 1.024, 0.862

## C=C[C@H](C)CCC(C)C, C9H18

27
C=C[C@H](C)CCC(C)C
C 0.7089 -1.2053 -2.4897
C -0.2693 -1.5016 -1.6354
C -0.1305 -1.5363 -0.1438
C -0.3862 -2.9485 0.3800
C -1.0972 -0.5494 0.5181
C -0.9137 0.9052 0.0965
C 0.4707 1.4968 0.3598
C 0.8633 1.4015 1.8292
C 0.5080 2.9470 -0.1059
H 1.7018 -0.9558 -2.1377
H 0.5460 -1.2039 -3.5580
H -1.2556 -1.7455 -2.0230
H 0.8957 -1.2550 0.1081
H 0.3086 -3.6624 -0.0600
H -0.2770 -2.9827 1.4643
H -1.4004 -3.2686 0.1350
H -0.9991 -0.6416 1.6024
H -2.1190 -0.8604 0.2789
H -1.1321 0.9990 -0.9704
H -1.6538 1.5188 0.6206
H 1.2023 0.9371 -0.2305
H 0.1186 1.8994 2.4544
H 0.9455 0.3685 2.1661
H 1.8239 1.8857 2.0054
H 1.4977 3.3820 0.0351
H -0.2055 3.5475 0.4623
H 0.2485 3.0283 -1.1617

Harmonic vibrations (cm^-1): 50, 58, 84, 127, 199, 233, 236, 263, 273, 297, 330, 351, 386, 422, 490, 541, 696, 756, 803, 874, 900, 929, 933, 952, 968, 984, 999, 1023, 1053, 1075, 1102, 1145, 1184, 1200, 1208, 1253, 1284, 1318, 1323, 1341, 1356, 1371, 1391, 1400, 1407, 1410, 1422, 1463, 1481, 1489, 1498, 1501, 1504, 1508, 1511, 1520, 1692, 3008, 3020, 3023, 3023, 3028, 3028, 3037, 3054, 3069, 3094, 3100, 3102, 3107, 3110, 3116, 3122, 3141, 3231
Zero-point energy: 6.818 eV
Entropy at 298.15 K (vibrations below 60 cm^-1 counted as 60): 436.8 J/(mol K)
Rotational constants (GHz): 2.217, 0.950, 0.788

## C=C[C@H](C)CCCN, C7H15N

23
C=C[C@H](C)CCCN
C -2.4333 0.4846 0.9604
C -1.8264 0.3558 -0.2186
C -0.4309 0.8074 -0.5242
C -0.4499 1.9091 -1.5827
C 0.4347 -0.3606 -1.0044
C 0.5437 -1.5174 -0.0157
C 1.1262 -1.1321 1.3359
N 2.4334 -0.4943 1.1756
H -1.9268 0.9400 1.8022
H -3.4471 0.1446 1.1162
H -2.3654 -0.1052 -1.0433
H 0.0079 1.2163 0.3893
H 0.5636 2.2407 -1.8079
H -1.0286 2.7680 -1.2453
H -0.8979 1.5427 -2.5081
H 1.4314 0.0230 -1.2257
H 0.0193 -0.7363 -1.9449
H 1.1651 -2.3026 -0.4565
H -0.4410 -1.9583 0.1520
H 1.1556 -2.0253 1.9702
H 0.4666 -0.4179 1.8301
H 3.0891 -1.1506 0.7698
H 2.8109 -0.2318 2.0756

Harmonic vibrations (cm^-1): 45, 72, 91, 186, 203, 234, 250, 289, 323, 324, 407, 494, 535, 698, 740, 829, 840, 886, 929, 932, 976, 992, 1015, 1025, 1044, 1086, 1112, 1154, 1158, 1213, 1248, 1308, 1316, 1320, 1341, 1352, 1387, 1403, 1409, 1429, 1462, 1481, 1488, 1503, 1507, 1527, 1658, 1692, 2989, 3014, 3026, 3028, 3043, 3066, 3078, 3088, 3103, 3116, 3118, 3139, 3230, 3498, 3586
Zero-point energy: 5.768 eV
Entropy at 298.15 K (vibrations below 60 cm^-1 counted as 60): 409.0 J/(mol K)
Rotational constants (GHz): 2.630, 1.264, 1.055

## C=C[C@H](C)CCCl, C6H11Cl

18
C=C[C@H](C)CCCl
C 1.6849 -1.1950 -1.0706
C 0.8223 -1.0365 -0.0676
C 0.3112 0.2863 0.4179
C 0.5939 0.4589 1.9079
C -1.1905 0.4181 0.1521
C -1.5712 0.3555 -1.3112
Cl -0.9042 1.7470 -2.2231
H 2.0199 -2.1751 -1.3782
H 2.0772 -0.3410 -1.6077
H 0.4411 -1.9133 0.4504
H 0.8244 1.0759 -0.1351
H 0.1024 -0.3258 2.4860
H 0.2230 1.4205 2.2627
H 1.6624 0.4061 2.1099
H -1.7171 -0.3954 0.6625
H -1.5549 1.3541 0.5793
H -2.6474 0.3961 -1.4451
H -1.1774 -0.5363 -1.7902

Harmonic vibrations (cm^-1): 47, 82, 131, 227, 236, 278, 323, 341, 458, 505, 680, 701, 778, 890, 908, 943, 987, 996, 1023, 1045, 1107, 1139, 1161, 1234, 1257, 1318, 1323, 1335, 1361, 1390, 1413, 1463, 1477, 1490, 1504, 1509, 1692, 3017, 3030, 3055, 3077, 3096, 3104, 3121, 3122, 3144, 3157, 3235
Zero-point energy: 4.272 eV
Entropy at 298.15 K (vibrations below 60 cm^-1 counted as 60): 382.7 J/(mol K)
Rotational constants (GHz): 2.868, 1.322, 1.084